Bonds broken and formed (calculated, gas phase, 298.15 K, bond dissociation enthalpies in kcal/mol, machine-learned potential, ±0.6 kcal/mol)

NCC=Cc1cccc(F)c1 + Br (hydrogen bromide) -> NCC=CBr + Fc1ccccc1 (fluorobenzene): ΔH 10.7 kcal/mol
  broken: C-C in NCC=Cc1cccc(F)c1 116.9, Br-H in Br (hydrogen bromide) 87.2
  formed: C-Br in NCC=CBr 80.5, C-H in Fc1ccccc1 (fluorobenzene) 112.9

NCCC=Cc1cccc(Br)c1 + F (hydrogen fluoride) -> NF + CCC=Cc1cccc(Br)c1: ΔH 51.4 kcal/mol
  broken: N-C in NCCC=Cc1cccc(Br)c1 86.9, F-H in F (hydrogen fluoride) 136.3
  formed: N-F in NF 69.7, C-H in CCC=Cc1cccc(Br)c1 102.1

NCCC=Cc1cccc(C(N)=O)c1 + F (hydrogen fluoride) -> NCCC=Cc1cccc(F)c1 + NC=O (formamide): ΔH 17.5 kcal/mol
  broken: C-C in NCCC=Cc1cccc(C(N)=O)c1 101.6, F-H in F (hydrogen fluoride) 136.3
  formed: C-F in NCCC=Cc1cccc(F)c1 126.6, C-H in NC=O (formamide) 93.8

NCCC=Cc1cccc(N)c1 + O (water) -> NCCC=CO + Nc1ccccc1 (aniline): ΔH 9.6 kcal/mol
  broken: C-C in NCCC=Cc1cccc(N)c1 116.6, O-H in O (water) 118.6
  formed: C-O in NCCC=CO 113.2, C-H in Nc1ccccc1 (aniline) 112.4

NCCC=Cc1cccc(O)c1 + F (hydrogen fluoride) -> NCCF + C=Cc1cccc(O)c1: ΔH 13.3 kcal/mol
  broken: C-C in NCCC=Cc1cccc(O)c1 101.7, F-H in F (hydrogen fluoride) 136.3
  formed: C-F in NCCF 113.9, C-H in C=Cc1cccc(O)c1 110.8